Calculated bonds broken and formed (gas phase, 298.15 K, bond dissociation enthalpies in kJ/mol, ±2 kJ/mol)

NC1CC1CO + BrBr (bromine) -> NC1CC1Br + OCBr; broken C-C in NC1CC1CO 408.7, Br-Br in BrBr (bromine) 192.5; formed C-Br in NC1CC1Br 327.6, C-Br in OCBr 287.5; ΔH 601.2 - 615.1 = -13.9 kJ/mol

CS(=O)(=O)CNc1cccc([N+](=O)[O-])c1 + CCl (chloromethane) -> C (methane) + CS(=O)(=O)CNc1cccc([N+](=O)[O-])c1Cl; broken H-C in CS(=O)(=O)CNc1cccc([N+](=O)[O-])c1 479.3, C-Cl in CCl (chloromethane) 349.7; formed H-C in C (methane) 438.0, C-Cl in CS(=O)(=O)CNc1cccc([N+](=O)[O-])c1Cl 383.0; ΔH 829.0 - 821.0 = 8.0 kJ/mol

Cc1cccnc1C1CC1 + OO (hydrogen peroxide) -> CO (methanol) + Oc1cccnc1C1CC1; broken C-C in Cc1cccnc1C1CC1 430.6, O-O in OO (hydrogen peroxide) 209.5; formed C-O in CO (methanol) 384.1, C-O in Oc1cccnc1C1CC1 461.0; ΔH 640.1 - 845.1 = -205.0 kJ/mol

COCOC(=O)OCS + [H][H] (hydrogen) -> CS (methanethiol) + COCOC(=O)O; broken C-O in COCOC(=O)OCS 349.7, H-H in [H][H] (hydrogen) 435.4; formed C-H in CS (methanethiol) 396.7, O-H in COCOC(=O)O 460.6; ΔH 785.1 - 857.3 = -72.2 kJ/mol

N#Cc1ccc(C2CCO2)cc1 + Cl (hydrogen chloride) -> N#Cc1ccc(Cl)cc1 + C1COC1; broken C-C in N#Cc1ccc(C2CCO2)cc1 424.8, Cl-H in Cl (hydrogen chloride) 431.1; formed C-Cl in N#Cc1ccc(Cl)cc1 404.0, C-H in C1COC1 397.3; ΔH 855.9 - 801.3 = 54.6 kJ/mol